Calculated positions (Å), relaxed molecules. Atoms in the order of the SMILES, hydrogens last

# C=C(C)/C=C\[C@H]1C[C@H]1NC(C)=O

Bonds of each atom but hydrogen, with their lengths:
C1: C2 1.344, H13 1.081, H14 1.081
C2: C1 1.344, C3 1.501, C4 1.464
C3: C2 1.501, H15 1.090, H16 1.089, H17 1.088
C4: C2 1.464, C5 1.346, H18 1.086
C5: C4 1.346, C6 1.488, H19 1.084
C6: C5 1.488, C7 1.507, C8 1.508, H20 1.081
C7: C6 1.507, C8 1.499, H21 1.080, H22 1.080
C8: C6 1.508, C7 1.499, N9 1.424, H23 1.081
N9: C8 1.424, C10 1.360, H24 1.006
C10: N9 1.360, C11 1.510, O12 1.218
C11: C10 1.510, H25 1.087, H26 1.087, H27 1.089
O12: C10 1.218

atom x y z
C1 1.520 -1.634 2.794
C2 0.937 -1.566 1.585
C3 1.757 -1.701 0.335
C4 -0.512 -1.362 1.529
C5 -1.328 -1.199 0.471
C6 -0.971 -1.173 -0.973
C7 -1.843 -0.389 -1.919
C8 -0.468 0.108 -1.589
N9 -0.304 1.220 -0.715
C10 -0.120 2.478 -1.198
C11 0.099 3.549 -0.157
O12 -0.124 2.721 -2.391
H13 2.586 -1.781 2.896
H14 0.938 -1.545 3.701
H15 1.431 -2.558 -0.255
H16 1.670 -0.820 -0.299
H17 2.806 -1.841 0.589
H18 -0.989 -1.340 2.504
H19 -2.378 -1.053 0.695
H20 -0.522 -2.073 -1.369
H21 -2.014 -0.780 -2.911
H22 -2.666 0.156 -1.480
H23 0.283 0.041 -2.363
H24 -0.259 1.049 0.275
H25 -0.630 4.339 -0.317
H26 1.089 3.975 -0.300
H27 0.013 3.177 0.863

# COO/C=C/S

Bonds of each atom but hydrogen, with their lengths:
C1: O2 1.417, H7 1.091, H8 1.087, H9 1.089
O2: C1 1.417, O3 1.454
O3: O2 1.454, C4 1.363
C4: O3 1.363, C5 1.334, H10 1.080
C5: C4 1.334, S6 1.760, H11 1.081
S6: C5 1.760, H12 1.338

atom x y z
C1 -0.469 -0.580 -2.173
O2 -0.967 0.542 -1.466
O3 0.107 0.955 -0.577
C4 -0.186 0.467 0.662
C5 0.794 0.220 1.532
S6 0.412 -0.390 3.138
H7 -0.237 -1.399 -1.491
H8 -1.282 -0.868 -2.834
H9 0.411 -0.310 -2.755
H10 -1.238 0.354 0.879
H11 1.830 0.335 1.244
H12 0.826 0.673 3.838

# C=C[C@H](OC(=O)CC#N)c1ccco1

Bonds of each atom but hydrogen, with their lengths:
C1: C2 1.330, H15 1.079, H16 1.080
C2: C1 1.330, C3 1.497, H17 1.083
C3: C2 1.497, O4 1.449, C10 1.486, H18 1.090
O4: C3 1.449, C5 1.333
C5: O4 1.333, O6 1.201, C7 1.519
O6: C5 1.201
C7: C5 1.519, C8 1.460, H19 1.091, H20 1.087
C8: C7 1.460, N9 1.155
N9: C8 1.155
C10: C3 1.486, C11 1.358, O14 1.363
C11: C10 1.358, C12 1.432, H21 1.076
C12: C11 1.432, C13 1.355, H22 1.075
C13: C12 1.355, O14 1.356, H23 1.075
O14: C10 1.363, C13 1.356

atom x y z
C1 -0.552 -1.559 2.386
C2 -1.128 -0.520 1.789
C3 -0.897 -0.105 0.369
O4 0.108 -0.985 -0.192
C5 0.056 -1.164 -1.512
O6 -0.746 -0.674 -2.259
C7 1.191 -2.054 -1.987
C8 1.600 -3.057 -1.008
N9 1.914 -3.861 -0.240
C10 -0.468 1.311 0.236
C11 -0.784 2.279 -0.662
C12 -0.021 3.432 -0.291
C13 0.697 3.067 0.799
O14 0.440 1.779 1.138
H15 -0.783 -1.789 3.415
H16 0.157 -2.191 1.872
H17 -1.831 0.107 2.324
H18 -1.807 -0.224 -0.219
H19 2.041 -1.409 -2.213
H20 0.880 -2.534 -2.911
H21 -1.462 2.170 -1.490
H22 -0.011 4.395 -0.768
H23 1.402 3.584 1.425

# C=C(C)/C=C/C(=O)OCc1ccc(Cl)cc1

Bonds of each atom but hydrogen, with their lengths:
C1: C2 1.342, H17 1.081, H18 1.081
C2: C1 1.342, C3 1.499, C4 1.457
C3: C2 1.499, H19 1.087, H20 1.090, H21 1.090
C4: C2 1.457, C5 1.342, H22 1.085
C5: C4 1.342, C6 1.473, H23 1.079
C6: C5 1.473, O7 1.209, O8 1.347
O7: C6 1.209
O8: C6 1.347, C9 1.442
C9: O8 1.442, C10 1.500, H24 1.086, H25 1.088
C10: C9 1.500, C11 1.394, C16 1.393
C11: C10 1.394, C12 1.389, H26 1.081
C12: C11 1.389, C13 1.389, H27 1.080
C13: C12 1.389, Cl14 1.731, C15 1.388
Cl14: C13 1.731
C15: C13 1.388, C16 1.388, H28 1.081
C16: C10 1.393, C15 1.388, H29 1.083

atom x y z
C1 1.685 4.062 2.544
C2 1.705 3.385 1.386
C3 2.057 4.039 0.084
C4 1.375 1.966 1.394
C5 1.361 1.171 0.313
C6 1.010 -0.253 0.453
O7 0.705 -0.805 1.485
O8 1.079 -0.879 -0.738
C9 0.726 -2.277 -0.727
C10 -0.754 -2.470 -0.881
C11 -1.582 -2.582 0.235
C12 -2.953 -2.744 0.085
C13 -3.494 -2.793 -1.193
Cl14 -5.202 -2.997 -1.387
C15 -2.689 -2.685 -2.319
C16 -1.320 -2.525 -2.153
H17 1.427 3.570 3.471
H18 1.924 5.115 2.584
H19 2.290 5.090 0.233
H20 1.231 3.965 -0.623
H21 2.921 3.556 -0.373
H22 1.121 1.519 2.349
H23 1.600 1.525 -0.678
H24 1.259 -2.696 -1.576
H25 1.087 -2.725 0.196
H26 -1.148 -2.526 1.223
H27 -3.601 -2.831 0.945
H28 -3.131 -2.731 -3.304
H29 -0.685 -2.442 -3.026

# OB(O)[C@H]1CC[C@@H]1c1ccco1

Bonds of each atom but hydrogen, with their lengths:
O1: B2 1.363, H13 0.959
B2: O1 1.363, O3 1.363, C4 1.575
O3: B2 1.363, H14 0.957
C4: B2 1.575, C5 1.552, C7 1.565, H15 1.094
C5: C4 1.552, C6 1.543, H16 1.091, H17 1.087
C6: C5 1.543, C7 1.546, H18 1.087, H19 1.089
C7: C4 1.565, C6 1.546, C8 1.475, H20 1.090
C8: C7 1.475, C9 1.360, O12 1.364
C9: C8 1.360, C10 1.434, H21 1.076
C10: C9 1.434, C11 1.354, H22 1.075
C11: C10 1.354, O12 1.361, H23 1.073
O12: C8 1.364, C11 1.361

atom x y z
O1 1.892 -1.846 -0.834
B2 1.337 -1.940 0.407
O3 1.936 -2.830 1.248
C4 0.105 -1.049 0.818
C5 -0.226 -0.670 2.286
C6 -0.649 0.727 1.785
C7 0.197 0.483 0.514
C8 -0.259 0.960 -0.805
C9 0.371 1.587 -1.835
C10 -0.597 1.727 -2.883
C11 -1.739 1.175 -2.408
O12 -1.554 0.699 -1.146
H13 1.452 -1.193 -1.382
H14 1.514 -2.855 2.107
H15 -0.807 -1.417 0.339
H16 0.677 -0.610 2.896
H17 -0.971 -1.265 2.808
H18 -0.402 1.594 2.393
H19 -1.708 0.745 1.531
H20 1.218 0.834 0.666
H21 1.396 1.915 -1.838
H22 -0.461 2.180 -3.848
H23 -2.722 1.048 -2.819

# C#C[C@H]1CC[C@@H]1c1cccs1

Bonds of each atom but hydrogen, with their lengths:
C1: C2 1.207, H12 1.061
C2: C1 1.207, C3 1.451
C3: C2 1.451, C4 1.548, C6 1.560, H13 1.091
C4: C3 1.548, C5 1.542, H14 1.088, H15 1.086
C5: C4 1.542, C6 1.547, H16 1.086, H17 1.090
C6: C3 1.560, C5 1.547, C7 1.485, H18 1.091
C7: C6 1.485, C8 1.367, S11 1.726
C8: C7 1.367, C9 1.422, H19 1.081
C9: C8 1.422, C10 1.364, H20 1.079
C10: C9 1.364, S11 1.713, H21 1.077
S11: C7 1.726, C10 1.713

atom x y z
C1 -0.398 1.890 3.001
C2 -0.391 1.707 1.808
C3 -0.333 1.476 0.377
C4 0.477 2.443 -0.520
C5 0.900 1.223 -1.363
C6 0.578 0.323 -0.147
C7 0.006 -1.035 -0.331
C8 0.370 -2.195 0.294
C9 -0.411 -3.316 -0.102
C10 -1.361 -2.986 -1.023
S11 -1.307 -1.319 -1.414
H12 -0.417 2.050 4.050
H13 -1.338 1.345 -0.027
H14 1.318 2.858 0.032
H15 -0.071 3.244 -1.008
H16 1.913 1.188 -1.754
H17 0.196 1.038 -2.175
H18 1.451 0.250 0.504
H19 1.173 -2.239 1.016
H20 -0.272 -4.317 0.277
H21 -2.083 -3.628 -1.498